**Calculated deprotonation enthalpies of CSCNC(=O)C(CNC(C)=O)C(C)C (gas phase, 298.15 K, from a machine-learned potential, ±0.6 kcal/mol)**

ion formed: atom | deprotonation enthalpy (kcal/mol)
- CSC[N-]C(=O)C(CNC(C)=O)C(C)C: N | 341.8
- CSCNC(=O)C(C[N-]C(C)=O)C(C)C: N | 343.9
- [CH2-]C(=O)NCC(C(=O)NCSC)C(C)C: C | 360.0
- CSCNC(=O)[C-](CNC(C)=O)C(C)C: C | 365.1